**Bonds broken and formed (calculated, isolated molecules, 298.15 K, bond dissociation enthalpies in kcal/mol, ±0.5 kcal/mol)**

CS(=O)C(N)(O)Cc1ccncc1 + water, O -> CS(=O)C(N)(O)CO + pyridine, c1ccncc1
Broken: C-C in CS(=O)C(N)(O)Cc1ccncc1 102.0, O-H in water, O 118.6
Formed: C-O in CS(=O)C(N)(O)CO 94.4, C-H in pyridine, c1ccncc1 111.9
ΔH = 220.6 - 206.3 = 14.3 kcal/mol

C=CCSc1nnsn1 + chloromethane, CCl -> CSc1nnsn1 + C=CCCl
Broken: S-C in C=CCSc1nnsn1 60.5, C-Cl in chloromethane, CCl 83.6
Formed: S-C in CSc1nnsn1 75.3, C-Cl in C=CCCl 69.4
ΔH = 144.1 - 144.7 = -0.6 kcal/mol

C=Cc1cccc(C(=O)CS(C)(=O)=O)c1 + chlorine, ClCl -> vinyl chloride, C=CCl + CS(=O)(=O)CC(=O)c1cccc(Cl)c1
Broken: C-C in C=Cc1cccc(C(=O)CS(C)(=O)=O)c1 116.6, Cl-Cl in chlorine, ClCl 57.8
Formed: C-Cl in vinyl chloride, C=CCl 94.6, C-Cl in CS(=O)(=O)CC(=O)c1cccc(Cl)c1 96.5
ΔH = 174.4 - 191.1 = -16.7 kcal/mol

CC(O)=Cc1ccccc1 + hydrogen, [H][H] -> CC=Cc1ccccc1 + water, O
Broken: C-O in CC(O)=Cc1ccccc1 109.3, H-H in hydrogen, [H][H] 104.1
Formed: C-H in CC=Cc1ccccc1 107.8, O-H in water, O 118.6
ΔH = 213.4 - 226.4 = -13.0 kcal/mol

CP(C)c1nncs1 + ammonia, N -> Nc1nncs1 + CPC
Broken: C-P in CP(C)c1nncs1 89.3, N-H in ammonia, N 107.2
Formed: C-N in Nc1nncs1 107.7, P-H in CPC 80.1
ΔH = 196.5 - 187.8 = 8.7 kcal/mol

O=P(O)(O)OC=CCF + water, O -> O=P(O)(O)OC=CO + fluoromethane, CF
Broken: C-C in O=P(O)(O)OC=CCF 105.1, O-H in water, O 118.6
Formed: C-O in O=P(O)(O)OC=CO 114.8, C-H in fluoromethane, CF 101.0
ΔH = 223.7 - 215.8 = 7.9 kcal/mol